# Geometry and vibrations, calculated (isolated molecules, Å, at the energy minimum)

## C#CC[C@@](CNO)(/N=N/[C@H]1CN[C@H]2CCCC[C@@H]12)c1cnc(O)o1, C16H23N5O3

Frequencies (harmonic, cm-1): 11, 41, 52, 54, 56, 72, 73, 86, 93, 118, 125, 155, 185, 189, 200, 225, 252, 283, 291, 310, 317, 332, 334, 349, 368, 385, 391, 415, 427, 438, 476, 486, 522, 562, 582, 640, 647, 662, 679, 685, 724, 738, 746, 748, 776, 811, 826, 850, 857, 868, 912, 924, 929, 934, 946, 959, 969, 988, 991, 1012, 1016, 1038, 1050, 1057, 1062, 1089, 1112, 1125, 1131, 1135, 1144, 1147, 1150, 1167, 1191, 1231, 1233, 1236, 1241, 1256, 1270, 1284, 1293, 1294, 1306, 1315, 1324, 1338, 1343, 1345, 1360, 1370, 1375, 1382, 1384, 1392, 1397, 1404, 1473, 1488, 1489, 1493, 1496, 1498, 1500, 1510, 1517, 1520, 1619, 1655, 1662, 2177, 3013, 3026, 3030, 3032, 3036, 3040, 3043, 3044, 3058, 3061, 3073, 3083, 3090, 3096, 3098, 3115, 3115, 3282, 3458, 3493, 3506, 3820, 3837
Zero-point energy: 246.8 kcal/mol
Entropy at 298.15 K (vibrations below 60 cm^-1 counted as 60): 667.7 J/(mol K)
Rotational constants (GHz): 0.303, 0.197, 0.181

47
C#CC[C@@](CNO)(/N=N/[C@H]1CN[C@H]2CCCC[C@@H]12)c1cnc(O)o1 C16H23N5O3
C 3.24 1.41 2.06
C 2.13 1.88 2.18
C 0.80 2.46 2.32
C -0.30 1.69 1.56
C -1.64 2.44 1.67
N -1.50 3.80 1.17
O -2.83 4.35 1.14
N 0.07 1.74 0.11
N 0.55 0.67 -0.29
C 0.98 0.70 -1.68
C 2.46 0.30 -1.70
N 2.49 -1.13 -1.44
C 1.27 -1.69 -2.06
C 0.56 -2.67 -1.14
C -0.70 -3.24 -1.80
C -1.45 -2.18 -2.63
C -1.12 -0.77 -2.15
C 0.35 -0.49 -2.43
C -0.45 0.31 2.08
C 0.19 -0.47 2.98
N -0.40 -1.74 3.01
C -1.34 -1.64 2.13
O -2.22 -2.56 1.75
O -1.47 -0.46 1.52
H 4.21 1.00 1.96
H 0.80 3.48 1.96
H 0.51 2.48 3.38
H -1.93 2.49 2.72
H -2.40 1.88 1.13
H -1.25 3.74 0.19
H -2.74 5.15 1.66
H 0.77 1.67 -2.13
H 2.87 0.52 -2.68
H 3.05 0.84 -0.95
H 2.41 -1.27 -0.44
H 1.55 -2.21 -2.98
H 0.30 -2.13 -0.23
H 1.24 -3.47 -0.86
H -1.35 -3.62 -1.01
H -0.44 -4.08 -2.43
H -1.17 -2.27 -3.68
H -2.53 -2.36 -2.58
H -1.75 -0.03 -2.67
H -1.34 -0.68 -1.09
H 0.47 -0.28 -3.49
H 1.04 -0.23 3.59
H -2.03 -3.35 2.27

## C#CC[C@@](CO)(c1nc[nH]n1)P(C)C, C9H14N3OP

Frequencies (harmonic, cm-1): 66, 69, 84, 95, 111, 146, 165, 203, 208, 228, 238, 255, 282, 295, 320, 345, 357, 381, 409, 511, 525, 552, 641, 652, 662, 680, 693, 727, 773, 817, 834, 871, 878, 883, 928, 968, 971, 976, 996, 1013, 1062, 1098, 1108, 1148, 1187, 1241, 1271, 1298, 1314, 1327, 1339, 1352, 1404, 1427, 1463, 1469, 1475, 1476, 1480, 1490, 1492, 1501, 1546, 2175, 3025, 3029, 3033, 3053, 3105, 3111, 3115, 3117, 3128, 3131, 3270, 3464, 3677, 3792
Zero-point energy: 141.5 kcal/mol
Entropy at 298.15 K (vibrations below 60 cm^-1 counted as 60): 511.5 J/(mol K)
Rotational constants (GHz): 0.862, 0.537, 0.454

28
C#CC[C@@](CO)(c1nc[nH]n1)P(C)C C9H14N3OP
C -1.68 -1.22 3.39
C -1.32 -1.32 2.24
C -0.88 -1.41 0.85
C 0.20 -0.38 0.47
C 1.50 -0.67 1.23
O 2.09 -1.90 0.86
C 0.44 -0.45 -1.00
N 1.69 -0.38 -1.55
C 1.46 -0.44 -2.84
N 0.14 -0.54 -3.06
N -0.53 -0.55 -1.89
P -0.32 1.36 1.02
C 0.55 2.39 -0.23
C -2.02 1.45 0.32
H -1.99 -1.14 4.40
H -0.46 -2.40 0.68
H -1.74 -1.31 0.19
H 1.28 -0.73 2.29
H 2.21 0.15 1.08
H 2.45 -1.77 -0.02
H 2.19 -0.43 -3.63
H -0.35 -0.61 -3.93
H 0.23 2.17 -1.26
H 0.32 3.43 -0.01
H 1.62 2.25 -0.16
H -2.34 2.49 0.37
H -2.06 1.11 -0.71
H -2.70 0.86 0.93

## C#CC[C@@](CS)(NN)c1cncc([C@@H](C)[C@@H]2CCCO2)n1, C15H22N4OS

Frequencies (harmonic, cm-1): 23, 28, 57, 64, 76, 78, 101, 110, 116, 131, 173, 189, 197, 220, 236, 247, 261, 275, 283, 302, 313, 326, 338, 353, 372, 400, 437, 475, 491, 524, 572, 583, 617, 629, 639, 648, 662, 688, 722, 753, 785, 792, 822, 829, 866, 890, 908, 914, 921, 939, 947, 949, 955, 976, 998, 1003, 1025, 1035, 1055, 1067, 1080, 1100, 1104, 1140, 1153, 1165, 1181, 1189, 1201, 1216, 1221, 1228, 1248, 1274, 1288, 1300, 1309, 1312, 1322, 1327, 1332, 1350, 1357, 1370, 1397, 1399, 1416, 1448, 1453, 1476, 1484, 1491, 1503, 1509, 1516, 1520, 1533, 1585, 1618, 1673, 2173, 2705, 3007, 3015, 3042, 3047, 3057, 3060, 3066, 3083, 3107, 3108, 3115, 3117, 3126, 3130, 3154, 3199, 3207, 3454, 3459, 3463, 3579
Zero-point energy: 225.4 kcal/mol
Entropy at 298.15 K (vibrations below 60 cm^-1 counted as 60): 633.8 J/(mol K)
Rotational constants (GHz): 0.460, 0.201, 0.184

43
C#CC[C@@](CS)(NN)c1cncc([C@@H](C)[C@@H]2CCCO2)n1 C15H22N4OS
C -0.51 0.63 -3.13
C -1.36 -0.04 -2.58
C -2.37 -0.85 -1.92
C -2.50 -0.56 -0.41
C -2.87 0.92 -0.22
S -3.37 1.36 1.47
N -3.51 -1.48 0.12
N -4.81 -1.16 -0.39
C -1.19 -0.91 0.28
C -0.80 -2.24 0.41
N 0.37 -2.58 0.95
C 1.15 -1.58 1.36
C 0.77 -0.24 1.25
C 1.66 0.89 1.69
C 2.32 0.63 3.04
C 2.72 1.19 0.63
C 2.18 1.61 -0.74
C 3.16 0.96 -1.71
C 3.47 -0.33 -0.97
O 3.53 0.03 0.40
N -0.41 0.08 0.70
H 0.22 1.22 -3.62
H -3.35 -0.67 -2.37
H -2.14 -1.91 -2.04
H -2.05 1.56 -0.53
H -3.73 1.14 -0.84
H -2.15 1.24 2.01
H -3.51 -1.38 1.13
H -5.34 -2.01 -0.41
H -5.28 -0.51 0.25
H -1.44 -3.04 0.08
H 2.11 -1.85 1.79
H 1.02 1.77 1.76
H 3.04 -0.17 2.97
H 2.85 1.53 3.37
H 1.58 0.38 3.80
H 3.38 1.97 1.03
H 1.17 1.21 -0.89
H 2.13 2.70 -0.84
H 4.06 1.56 -1.81
H 2.74 0.79 -2.70
H 2.67 -1.07 -1.13
H 4.42 -0.78 -1.24